## Heats of reaction, computed (gas phase, 298.15 K, ±3 kJ/mol)

| reaction | heat of reaction (kJ/mol) |
| --- | --- |
| CC1CC(=O)N(Br)C1Cl + Cl → CC1CC(=O)N(Br)C1 + ClCl | 134 |
| O=C1CC(CCl)CN1Br + Cl → CC1CC(=O)N(Br)C1 + ClCl | 116 |
| CCO + NCC(=O)OCCc1ccccc1 → NC(CO)C(=O)OCCc1ccccc1 + C | -29 |
| CCOC(=O)C(N)CO + Cc1ccccc1 → NC(CO)C(=O)OCCc1ccccc1 + C | -11 |
| NC(CO)C(=O)OC(Cl)Cc1ccccc1 + Cl → NC(CO)C(=O)OCCc1ccccc1 + ClCl | 122 |
| NC(CO)C(=O)OCCc1cccc(Cl)c1 + Cl → NC(CO)C(=O)OCCc1ccccc1 + ClCl | 121 |
| NC(CO)C(=O)O + OCCc1ccccc1 → NC(CO)C(=O)OCCc1ccccc1 + O | -16 |
| NC(CO)C(=O)OCCc1cccc([N+](=O)[O-])c1 + O → NC(CO)C(=O)OCCc1ccccc1 + O[N+](=O)[O-] | 125 |
| C=C(N)C(=O)OCCc1ccccc1 + O → NC(CO)C(=O)OCCc1ccccc1 | -16 |
| NC(CO)C(=O)OCCc1ccccc1[N+](=O)[O-] + O → NC(CO)C(=O)OCCc1ccccc1 + O[N+](=O)[O-] | 120 |
| C#Cc1ccc(Cl)nc1C=C + Cl → C#Cc1cccnc1C=C + ClCl | 129 |
| C#Cc1cccnc1CC → C#Cc1cccnc1C=C + [H][H] | 121 |
| C#Cc1cccnc1CCO → C#Cc1cccnc1C=C + O | 40 |
| C#Cc1cccnc1C(C)O → C#Cc1cccnc1C=C + O | 49 |
| C#Cc1c([N+](=O)[O-])ccnc1C=C + O → C#Cc1cccnc1C=C + O[N+](=O)[O-] | 98 |
| C#Cc1cccnc1C(C)Cl → C#Cc1cccnc1C=C + Cl | 57 |
| C#C + C=Cc1ncccc1C → C#Cc1cccnc1C=C + C | -35 |
| C#Cc1cccnc1C1CC=CCC1 → C#Cc1cccnc1C=C + C=CC=C | 159 |
| CN(C)CC(Br)CCCl → CN(C)CC=CCCl + Br | 71 |
| CN(C)CCC(Br)CCl → CN(C)CC=CCCl + Br | 77 |
| CN(CCl)CC=CCCl + Cl → CN(C)CC=CCCl + ClCl | 144 |
| CN(C)CCCCCl → CN(C)CC=CCCl + [H][H] | 123 |
| CN(C)CC=CCO + Cl → CN(C)CC=CCCl + O | -22 |
| CN(C)CCC(O)CCl → CN(C)CC=CCCl + O | 60 |
| CN(C)CC(O)CCCl → CN(C)CC=CCCl + O | 51 |
| CN(C)CC(Cl)CCCl → CN(C)CC=CCCl + Cl | 69 |
| CC(C)C + CC1CCCC(S(C)(=O)=O)N1 → CC(C)(C)C1CCCC(S(C)(=O)=O)N1 + C | -12 |
| CC(C)(CCl)C1CCCC(S(C)(=O)=O)N1 + Cl → CC(C)(C)C1CCCC(S(C)(=O)=O)N1 + ClCl | 112 |
| CC(C)(C)C1CCC(Cl)C(S(C)(=O)=O)N1 + Cl → CC(C)(C)C1CCCC(S(C)(=O)=O)N1 + ClCl | 119 |
| CC + CC(C)C1CCCC(S(C)(=O)=O)N1 → CC(C)(C)C1CCCC(S(C)(=O)=O)N1 + C | -18 |
| O=C(OCCl)c1ccc(-c2ccccc2)nn1 + Cl → COC(=O)c1ccc(-c2ccccc2)nn1 + ClCl | 116 |
| COC(=O)c1nnc(-c2ccccc2)cc1Cl + Cl → COC(=O)c1ccc(-c2ccccc2)nn1 + ClCl | 101 |
| COC(=O)c1ccc(-c2ccc([N+](=O)[O-])cc2)nn1 + O → COC(=O)c1ccc(-c2ccccc2)nn1 + O[N+](=O)[O-] | 124 |
| COC=O + Cc1ccc(-c2ccccc2)nn1 → COC(=O)c1ccc(-c2ccccc2)nn1 + C | -20 |
| COC(=O)c1ccc(-c2ccc(Cl)cc2)nn1 + Cl → COC(=O)c1ccc(-c2ccccc2)nn1 + ClCl | 122 |
| COC(=O)c1ccc(-c2ccccc2[N+](=O)[O-])nn1 + O → COC(=O)c1ccc(-c2ccccc2)nn1 + O[N+](=O)[O-] | 105 |
| CO + O=C(O)c1ccc(-c2ccccc2)nn1 → COC(=O)c1ccc(-c2ccccc2)nn1 + O | -7 |